Calculated positions (bohr) and forces (hartree/bohr, ±0.00018), distorted molecules. Atoms in the order of the SMILES, hydrogens last

C=C/C=C/c1cccc(C(=O)O)c1

Energy above the relaxed shape: 0.0533 hartree

atom x y z Fx Fy Fz
C1 6.699 -5.795 0.255 -0.0212 0.0960 0.0509
C2 5.914 -3.531 1.339 -0.0070 -0.0426 -0.0175
C3 3.491 -2.329 0.698 0.0219 -0.0682 -0.0425
C4 2.659 -0.250 1.699 -0.0250 0.0458 0.0182
C5 0.273 1.052 1.013 0.0288 0.0257 0.0440
C6 -0.306 3.308 2.402 -0.0120 -0.0158 -0.0032
C7 -2.538 4.615 1.987 -0.0034 -0.0301 -0.0452
C8 -4.197 3.809 -0.015 0.0625 -0.0421 0.0321
C9 -3.653 1.508 -1.291 0.0336 0.0425 0.0528
C10 -5.238 0.588 -3.205 -0.0558 -0.0152 -0.0853
O11 -4.971 -1.148 -4.679 0.0290 -0.0200 0.0189
O12 -7.312 1.999 -3.764 0.0636 0.0857 0.1309
C13 -1.379 0.218 -0.726 -0.0414 0.0093 -0.0258
H14 5.831 -6.560 -1.246 -0.0352 -0.0280 -0.0489
H15 8.411 -6.464 0.786 0.0488 -0.0246 0.0161
H16 7.017 -2.754 2.867 0.0019 0.0037 0.0012
H17 2.429 -3.429 -0.823 0.0111 0.0210 0.0214
H18 3.747 0.658 3.206 -0.0019 -0.0021 -0.0059
H19 0.875 3.853 3.979 0.0044 0.0011 -0.0031
H20 -2.990 6.243 3.023 -0.0051 0.0187 0.0129
H21 -5.828 4.777 -0.284 -0.0467 0.0259 -0.0137
H22 -8.172 1.316 -4.977 -0.0613 -0.0628 -0.0989
H23 -1.112 -1.378 -1.870 0.0102 -0.0239 -0.0093

N#C/C=C/C=C=O

Energy above the relaxed shape: 0.0052 hartree

atom x y z Fx Fy Fz
N1 1.714 -6.153 -2.134 -0.0161 0.0222 0.0100
C2 0.619 -4.399 -1.333 0.0267 -0.0311 -0.0150
C3 -0.614 -2.270 -0.335 -0.0435 -0.0300 0.0080
C4 0.412 -0.032 -0.147 0.0449 0.0486 -0.0024
C5 -0.799 2.203 0.844 -0.0185 0.0021 0.0070
C6 0.341 4.440 0.985 -0.0200 -0.0406 -0.0048
O7 1.239 6.389 1.083 0.0179 0.0350 0.0030
H8 -2.567 -2.583 0.322 0.0113 0.0019 -0.0046
H9 2.407 0.285 -0.761 -0.0186 -0.0073 0.0037
H10 -2.784 2.205 1.510 0.0160 -0.0009 -0.0050

C=C(/C=C/[S@@](C)=O)SC

Energy above the relaxed shape: 0.0118 hartree

atom x y z Fx Fy Fz
C1 -4.044 2.085 3.007 0.0006 -0.0008 0.0096
C2 -2.647 1.324 1.034 0.0175 -0.0259 0.0600
C3 -0.310 -0.099 1.427 0.0029 -0.0030 0.0077
C4 1.418 -0.572 -0.348 -0.0002 -0.0001 -0.0003
S5 4.105 -2.403 0.443 -0.0005 -0.0002 -0.0001
C6 6.390 0.025 -0.217 0.0001 0.0007 -0.0001
O7 4.084 -2.777 3.214 0.0004 -0.0002 0.0003
S8 -3.482 2.130 -1.820 -0.0282 0.0253 -0.0894
C9 -4.378 -0.868 -3.327 0.0053 0.0010 0.0113
H10 -3.444 1.665 4.917 0.0004 0.0016 0.0005
H11 -5.763 3.151 2.739 0.0000 -0.0007 -0.0006
H12 0.057 -0.796 3.322 0.0008 -0.0002 -0.0004
H13 1.237 0.023 -2.299 0.0002 0.0000 0.0002
H14 6.015 1.619 1.026 0.0001 -0.0004 -0.0001
H15 8.242 -0.779 0.164 -0.0001 0.0000 0.0001
H16 6.247 0.574 -2.195 0.0000 -0.0001 0.0002
H17 -2.798 -2.172 -3.193 -0.0009 -0.0022 -0.0008
H18 -4.853 -0.577 -5.305 0.0017 0.0062 0.0021
H19 -6.009 -1.629 -2.338 -0.0001 -0.0011 -0.0003

O=C(O)N([C@@H]1CO1)[C@@H]1CO1

Energy above the relaxed shape: 0.2053 hartree

atom x y z Fx Fy Fz
O1 1.397 -4.194 1.723 -0.1442 -0.4534 0.0619
C2 1.906 -2.326 1.533 0.1583 0.4553 -0.0840
O3 4.348 -1.448 1.617 -0.0002 0.0260 0.0056
N4 0.425 -0.230 0.568 -0.0201 -0.1248 0.0347
C5 1.232 2.069 0.484 0.1116 0.0814 0.0467
C6 0.072 3.986 -0.807 0.1556 0.1524 0.0810
O7 2.345 3.146 -2.041 -0.0265 -0.0117 0.0291
C8 -2.107 -0.947 0.364 -0.0463 0.1655 0.0623
C9 -2.726 -2.873 -1.131 -0.1450 -0.0465 -0.0235
O10 -3.159 -0.461 -2.156 0.0323 0.0143 -0.0254
H11 5.506 -2.770 1.976 0.0016 -0.0127 0.0041
H12 2.563 2.796 2.059 -0.0224 -0.0227 -0.0277
H13 0.221 6.223 0.100 -0.0066 -0.0669 -0.0262
H14 -1.403 3.659 -1.592 -0.1811 -0.0340 -0.1055
H15 -3.702 0.330 1.464 0.0490 -0.0469 -0.0041
H16 -4.759 -3.455 -0.937 0.0316 -0.0262 0.0075
H17 -1.386 -3.982 -1.813 0.0525 -0.0491 -0.0364